**Chair cut from copper, Cu46, computed**

Root-mean-square spreads of the atoms along three axes (Å): as cut 4.1 × 2.5 × 2.2, relaxed 2.7 × 2.1 × 1.9

Energy released: 28.0 eV, error not measured

---

**Dumbbell cut from diamond, C41H52, heated, 1.5 ps at each temperature**

temperature (K),bonds left from before heating,pieces,outcome
300,100%,1,holds its shape
700,100%,1,holds its shape
1100,100%,1,holds its shape
1600,100%,1,holds its shape
2200,100%,1,holds its shape

---

**Windmill cut from gallium nitride, Ga13N13, heated, 1.5 ps at each temperature**

temperature (K): 300, 700, 1100, 1600, 2200
bonds left from before heating: 100%, 100%, 97%, 94%, 78%
pieces: 1, 1, 1, 1, 2
outcome: bends but holds, bends but holds, bends but holds, bends but holds, loses a piece

Pieces at the end of 2200 K: Ga13N11 and N2